**Calculated heats of reaction (isolated molecules, 298.15 K, ±3 kJ/mol)**

reaction	reaction enthalpy (kJ/mol)	Gibbs energy of reaction (kJ/mol)
COC(=O)CCCCCS + ClCl (chlorine) -> COC(=O)CCC(Cl)CCS + Cl (hydrogen chloride)	-127.1	-123.9
COC(=O)CCCCCS + O (water) -> CO (methanol) + O=C(O)CCCCCS	25.7	13.6
COCCCCCBr + ClCl (chlorine) -> COCCCCC(Cl)Br + Cl (hydrogen chloride)	-113.7	-113.2
COCCCCCBr + C (methane) -> CCCCCBr + COC (dimethyl ether)	23.5	13.6
COCCCCCC#N + O (water) -> COCCCCCC(N)=O	-69.6	-26.0
COCCCCCC#N + C (methane) -> CCC#N + CCCCOC	14.1	2.6
COCCCCCC(=O)O + CN (methylamine) -> CNC(=O)CCCCCOC + O (water)	-26.1	-19.9
COCCCCCC(=O)O + C (methane) -> CCCCC(=O)O + CCOC	9.6	-1.4